## Reaction energies, computed (gas phase, 298.15 K, ±3 kJ/mol)

{"reaction": "CN(C)C=COP(=O)(O)O + bromine (BrBr) = CN(C)C(Br)C(Br)OP(=O)(O)O", "delta_h_kj_per_mol": -119, "gibbs_energy_of_reaction_kj_per_mol": -68}